Calculated positions (pm) and forces (nN, ±0.014), one bond to hydrogen stretched or pressed. Atoms in the order of the SMILES, hydrogens last

molecule,bond,relaxed length (pm),length (pm),"force on H, away from its neighbour (nN)",energy above the relaxed shape (zJ)
O=[N+]([O-])CCCC(F)F,C5–H13,108.9,119.7,-4.282,26
CP(C)[C@@H]1O[C@H]1O,C3–H12,109.0,141.7,-7.093,158
CC(=O)CN1C=CC=CC1,C4–H15,109.3,96.2,10.086,58

O=[N+]([O-])CCCC(F)F:

O1: at (16.4, -239.2, 144.1); force (0.016, -0.024, 0.036)
N2: at (-49.7, -213.2, 44.9); force (-0.016, -0.016, -0.016)
O3: at (-50.2, -278.1, -58.7); force (-0.008, -0.001, -0.016)
C4: at (-133.4, -89.5, 49.9); force (0.103, 0.006, 0.104)
C5: at (-43.2, 32.5, 54.3); force (2.067, -0.078, 3.223)
C6: at (48.6, 40.7, -66.9); force (0.047, -0.010, 0.126)
C7: at (131.0, 166.5, -67.5); force (-0.035, 0.001, 0.014)
F8: at (204.4, 175.8, 46.6); force (0.031, 0.016, -0.027)
F9: at (49.7, 275.8, -71.0); force (0.013, -0.011, 0.003)
H10: at (-195.8, -92.2, -38.9); force (0.027, 0.021, 0.007)
H11: at (-193.6, -97.7, 139.9); force (-0.008, 0.009, -0.006)
H12: at (-107.4, 120.5, 58.4); force (0.080, -0.003, 0.119)
H13: at (21.3, 30.0, 155.1); force (-2.322, 0.087, -3.597)
H14: at (117.3, -44.0, -69.5); force (0.017, -0.014, 0.000)
H15: at (-9.1, 38.4, -159.5); force (-0.017, 0.005, 0.025)
H16: at (199.3, 173.4, -151.9); force (0.002, 0.010, 0.006)

CP(C)[C@@H]1O[C@H]1O:

C1: at (-50.1, -123.3, 126.5); force (0.002, 0.025, 0.079)
P2: at (-86.4, 51.4, 84.5); force (-0.080, -0.353, -0.465)
C3: at (-211.0, 24.0, -47.7); force (2.266, -3.800, -3.849)
C4: at (55.7, 87.7, -25.0); force (0.049, 0.036, -0.042)
O5: at (99.2, -13.1, -122.1); force (-0.018, 0.043, 0.074)
C6: at (186.7, 23.3, -17.9); force (0.091, 0.008, -0.003)
O7: at (304.0, 85.8, -52.4); force (-0.032, -0.051, 0.056)
H8: at (-18.2, -179.9, 39.0); force (-0.021, 0.052, -0.037)
H9: at (26.2, -128.9, 203.9); force (0.021, -0.001, 0.041)
H10: at (-141.1, -167.9, 166.5); force (-0.007, 0.001, -0.001)
H11: at (-234.6, 118.7, -96.1); force (0.139, -0.231, -0.339)
H12: at (-163.4, -67.6, -144.7); force (-2.472, 4.592, 4.808)
H13: at (-302.4, -14.7, -3.1); force (0.073, -0.339, -0.273)
H14: at (54.4, 187.9, -67.2); force (-0.005, -0.019, 0.000)
H15: at (206.9, -53.7, 55.3); force (-0.003, 0.000, -0.010)
H16: at (285.0, 149.2, -122.0); force (-0.006, 0.034, -0.042)

CC(=O)CN1C=CC=CC1:

C1: at (-148.7, -65.1, -204.4); force (0.023, -0.036, -0.058)
C2: at (-191.2, -118.9, -70.7); force (-0.195, 0.146, 0.081)
O3: at (-305.0, -152.9, -46.9); force (0.052, -0.006, -0.037)
C4: at (-83.4, -135.1, 35.9); force (-4.262, 8.390, 1.716)
N5: at (16.2, -31.1, 31.4); force (-0.088, 0.251, 0.079)
C6: at (147.1, -63.7, 61.4); force (-0.014, -0.025, -0.020)
C7: at (241.4, 31.1, 79.8); force (-0.072, -0.006, -0.010)
C8: at (202.9, 169.9, 62.2); force (-0.047, -0.028, 0.004)
C9: at (72.9, 202.9, 57.2); force (0.047, 0.036, 0.009)
C10: at (-30.6, 97.1, 82.4); force (0.033, -0.023, -0.038)
H11: at (-65.5, -123.9, -243.3); force (-0.004, 0.010, 0.005)
H12: at (-111.8, 36.8, -193.9); force (-0.001, 0.011, 0.003)
H13: at (-232.7, -68.3, -273.0); force (0.006, 0.000, 0.010)
H14: at (-133.5, -141.1, 133.2); force (-0.060, 0.146, -0.008)
H15: at (-40.9, -219.7, 19.1); force (4.505, -8.855, -1.740)
H16: at (170.7, -169.3, 61.1); force (0.014, -0.015, 0.001)
H17: at (343.8, 2.7, 97.0); force (0.044, -0.007, 0.005)
H18: at (279.4, 245.1, 49.3); force (0.012, 0.019, -0.001)
H19: at (40.6, 304.9, 41.7); force (0.004, -0.006, 0.004)
H20: at (-53.0, 89.0, 190.4); force (-0.003, -0.001, -0.013)
H21: at (-124.6, 121.5, 32.6); force (0.010, 0.001, 0.008)